Torsional profiles (calculated, gas phase, the rest relaxed at each angle, atoms numbered as in the SMILES, hydrogens last, from a machine-learned potential, ±0.1 kcal/mol)

**C/[N+]([O-])=C/c1ccncc1**

N2-C4-C5-C6 angle (degrees): energy (kcal/mol)
0: 1.1
60: 4.5
120: 4.7
180: 1.1
240: 4.7
300: 4.5

**CB(C)C[N+](=O)[O-]**

C1-B2-C4-N5 angle (degrees): energy (kcal/mol)
0: 0.0
60: 2.8
120: 2.9
180: 0.6
240: 2.9
300: 2.8

**CCC=N**

C1-C2-C3-N4 angle (degrees): energy (kcal/mol)
0: 0.0
60: 2.2
120: 0.6
180: 1.9
240: 0.6
300: 2.2